Computed geometry of C=C[C@H](N/C=C/[N+](=O)[O-])C(C)=O, C7H10N2O3 (gas phase, Å, at the energy minimum)

22
C=C[C@H](N/C=C/[N+](=O)[O-])C(C)=O
H -3.1135 -0.0233 -1.0106
H -1.7800 1.1017 0.7076
H -0.5388 2.3732 -2.0956
O 1.2494 2.6577 0.5065
N 0.7502 0.1781 1.1381
H 1.2432 0.8832 1.6612
C -1.3067 0.5846 -0.1192
H 1.2947 -1.3060 2.4666
O 0.9951 -3.6203 2.4803
H -0.2917 -2.1342 -0.0555
C 0.2015 0.6115 -0.1165
O -0.0966 -4.3839 0.7673
C 0.7909 -1.1096 1.5308
H 0.6408 3.6687 -1.7395
H -1.5677 -0.5659 -1.8649
C 0.4665 2.5978 -1.7463
H 0.5672 -0.0232 -0.9334
C -2.0344 -0.0307 -1.0474
N 0.4024 -3.4672 1.4156
C 0.2639 -2.1554 0.8629
H 1.1684 2.1239 -2.4345
C 0.6953 2.0394 -0.3737

Rotational constants (GHz): 1.865, 0.438, 0.379